Bond strengths, computed (gas phase, 298.15 K, some bonds left out, machine-learned potential, ±0.02 eV)

COCC(=N)c1ccc(F)cc1

| bond | radicals formed | bond dissociation enthalpy (eV) |
| --- | --- | --- |
| C-O | [CH3] (methyl radical) + N=C(C[O])c1ccc(F)cc1 | 3.633 |
| C-O | C[O] (methoxy radical) + [CH2]C(=N)c1ccc(F)cc1 | 3.321 |
| C-C | [CH2]OC + N=[C]c1ccc(F)cc1 | 3.667 |
| C-C | COC[C]=N + Fc1cc[c]cc1 | 4.548 |
| C-F | COCC(=N)c1cc[c]cc1 + [F] (fluorine atom) | 5.472 |
| C-H | [CH2]OCC(=N)c1ccc(F)cc1 + [H] (hydrogen atom) | 4.184 |
| C-H | CO[CH]C(=N)c1ccc(F)cc1 + [H] (hydrogen atom) | 3.662 |
| N-H | COCC(=[N])c1ccc(F)cc1 + [H] (hydrogen atom) | 3.998 |
| C-H | COCC(=N)c1[c]cc(F)cc1 + [H] (hydrogen atom) | 4.811 |
| C-H | COCC(=N)c1c[c]c(F)cc1 + [H] (hydrogen atom) | 4.959 |

ClN1CCC(Br)CC1

| bond | radicals formed | bond dissociation enthalpy (eV) |
| --- | --- | --- |
| Cl-N | [Cl] (chlorine atom) + BrC1CC[N]CC1 | 2.558 |
| C-Br | ClN1CC[CH]CC1 + [Br] (bromine atom) | 3.097 |
| C-H | ClN1C[CH]C(Br)CC1 + [H] (hydrogen atom) | 4.229 |
| C-H | ClN1CC[C](Br)CC1 + [H] (hydrogen atom) | 4.238 |

CC(=O)Nc1cnc(C=Cn2nc3c(n2)C(NN)CC3)[nH]1

| bond | radicals formed | bond dissociation enthalpy (eV) |
| --- | --- | --- |
| C-C | [CH3] (methyl radical) + NNC1CCc2nn(C=Cc3ncc(N[C]=O)[nH]3)nc21 | 3.906 |
| C-N | C[C]=O (acetyl radical) + [NH]c1cnc(C=Cn2nc3c(n2)C(NN)CC3)[nH]1 | 3.235 |
| C-N | CC([NH])=O + NNC1CCc2nn(C=Cc3nc[c][nH]3)nc21 | 5.126 |
| C-C | CC(=O)Nc1cn[c][nH]1 + [CH]=Cn1nc2c(n1)C(NN)CC2 | 5.603 |
| C-N | [CH]=Cc1ncc(NC(C)=O)[nH]1 + NNC1CCC2=N[N]N=C21 | 4.753 |
| C-N | CC(=O)Nc1cnc(C=Cn2nc3c(n2)CC[CH]3)[nH]1 + [NH]N | 2.465 |
| N-N | CC(=O)Nc1cnc(C=Cn2nc3c(n2)C([NH])CC3)[nH]1 + [NH2] (amino radical) | 2.907 |
| C-H | [CH2]C(=O)Nc1cnc(C=Cn2nc3c(n2)C(NN)CC3)[nH]1 + [H] (hydrogen atom) | 4.219 |
| N-H | CC(=O)[N]c1cnc(C=Cn2nc3c(n2)C(NN)CC3)[nH]1 + [H] (hydrogen atom) | 3.544 |
| C-H | CC(=O)Nc1[c]nc(C=Cn2nc3c(n2)C(NN)CC3)[nH]1 + [H] (hydrogen atom) | 5.083 |
| C-H | CC(=O)Nc1cnc([C]=Cn2nc3c(n2)C(NN)CC3)[nH]1 + [H] (hydrogen atom) | 4.855 |
| C-H | CC(=O)Nc1cnc(C=[C]n2nc3c(n2)C(NN)CC3)[nH]1 + [H] (hydrogen atom) | 4.811 |
| C-H | CC(=O)Nc1cnc(C=Cn2nc3c(n2)[C](NN)CC3)[nH]1 + [H] (hydrogen atom) | 3.550 |
| N-H | CC(=O)Nc1cnc(C=Cn2nc3c(n2)C([N]N)CC3)[nH]1 + [H] (hydrogen atom) | 3.443 |
| N-H | CC(=O)Nc1cnc(C=Cn2nc3c(n2)C(N[NH])CC3)[nH]1 + [H] (hydrogen atom) | 3.634 |
| C-H | CC(=O)Nc1cnc(C=Cn2nc3c(n2)C(NN)[CH]C3)[nH]1 + [H] (hydrogen atom) | 4.239 |
| C-H | CC(=O)Nc1cnc(C=Cn2nc3c(n2)C(NN)C[CH]3)[nH]1 + [H] (hydrogen atom) | 3.825 |
| N-H | CC(=O)NC1=CN=C(C=Cn2nc3c(n2)C(NN)CC3)[N]1 + [H] (hydrogen atom) | 3.715 |

O=C1CNC(=O)N1

| bond | radicals formed | bond dissociation enthalpy (eV) |
| --- | --- | --- |
| C-H | O=C1[CH]NC(=O)N1 + [H] (hydrogen atom) | 3.682 |
| N-H | O=C1C[N]C(=O)N1 + [H] (hydrogen atom) | 4.627 |
| N-H | O=C1CNC(=O)[N]1 + [H] (hydrogen atom) | 5.189 |

Nc1ccc(C2=CC(Br)C2)cc1

| bond | radicals formed | bond dissociation enthalpy (eV) |
| --- | --- | --- |
| C-N | [NH2] (amino radical) + BrC1C=C(c2cc[c]cc2)C1 | 4.556 |
| C-C | Nc1cc[c]cc1 + BrC1C=[C]C1 | 5.335 |
| C-Br | Nc1ccc(C2=C[CH]C2)cc1 + [Br] (bromine atom) | 2.556 |
| N-H | [NH]c1ccc(C2=CC(Br)C2)cc1 + [H] (hydrogen atom) | 3.886 |
| C-H | Nc1[c]cc(C2=CC(Br)C2)cc1 + [H] (hydrogen atom) | 4.918 |
| C-H | Nc1c[c]c(C2=CC(Br)C2)cc1 + [H] (hydrogen atom) | 4.903 |
| C-H | Nc1ccc(C2=[C]C(Br)C2)cc1 + [H] (hydrogen atom) | 4.933 |
| C-H | Nc1ccc(C2=C[C](Br)C2)cc1 + [H] (hydrogen atom) | 3.787 |
| C-H | Nc1ccc(C2=CC(Br)[CH]2)cc1 + [H] (hydrogen atom) | 3.985 |

CC(C)(C)c1cnsc1

| bond | radicals formed | bond dissociation enthalpy (eV) |
| --- | --- | --- |
| C-C | [CH3] (methyl radical) + C[C](C)c1cnsc1 | 3.354 |
| C-C | C[C](C)C (tert-butyl radical) + [c]1cnsc1 | 4.485 |
| C-H | [CH2]C(C)(C)c1cnsc1 + [H] (hydrogen atom) | 4.446 |
| C-H | CC(C)(C)c1[c]nsc1 + [H] (hydrogen atom) | 4.753 |
| C-H | CC(C)(C)c1[c]snc1 + [H] (hydrogen atom) | 5.051 |